## Car of single atoms of O, O26, calculated

Start (Å):
O (-4.59, -0.07, 0.07); O (-3.32, -0.02, -0.08); O (-1.88, 0.12, 0.06); O (-0.52, -0.07, 0.02); O (0.83, 0.04, 0.02); O (2.16, 0.03, -0.03); O (3.69, -0.02, -0.09); O (4.67, 0.32, 0.01); O (4.66, 1.64, -0.10); O (3.51, 1.88, 0.09); O (2.39, 1.99, 0.05); O (1.55, 3.26, -0.07); O (0.63, 3.67, 0.03); O (-0.83, 3.79, -0.14); O (-1.93, 3.32, 0.08); O (-2.65, 2.30, -0.10); O (-3.70, 1.94, 0.01); O (-4.61, 1.37, 0.13); O (-1.62, -1.44, 0.03); O (-3.99, -1.35, 0.11); O (-3.35, -2.57, -0.02); O (-2.13, -2.56, 0.01); O (4.00, -1.49, -0.06); O (1.43, -1.44, -0.01); O (2.07, -2.51, -0.02); O (3.49, -2.45, 0.05)

Relaxed: 2 O3 and 10 O2
Energy released: 1896 kcal/mol, ±2%

Relaxed positions (Å):
O (-6.19, -1.42, -0.62); O (-4.99, -1.36, -0.73); O (-2.37, 0.07, -0.12); O (-1.28, 0.58, -0.21); O (1.71, 1.45, -0.13); O (2.58, 0.62, -0.09); O (5.75, 0.16, 0.18); O (6.54, 1.07, 0.31); O (5.90, 4.06, 0.38); O (5.25, 3.73, 1.42); O (4.26, 2.94, 1.26); O (3.23, 5.21, -0.58); O (2.28, 4.51, -0.86); O (-0.93, 4.32, -1.06); O (-1.22, 3.70, 0.01); O (-2.45, 3.55, 0.27); O (-5.07, 1.73, 0.32); O (-6.27, 1.76, 0.16); O (-2.50, -3.08, -0.04); O (-5.47, -4.38, 0.72); O (-5.50, -4.69, -0.45); O (-2.27, -4.27, -0.07); O (3.80, -2.18, 0.11); O (0.55, -1.92, -0.09); O (0.71, -3.12, -0.09); O (3.92, -3.38, 0.07)

Heated to 2200 K, 1.5 ps at each temperature: O3, 11 O2 (oxygen) and O